Bond dissociation enthalpy by substituent (calculated, isolated molecules, 298.15 K, ±2 kJ/mol)

substituent: molecule | product | bond dissociation enthalpy (kJ/mol)
dimethylamino: CN(C)c1ccc2ccc(N)cc2n1 | CN(C)c1ccc2[c]cc(N)cc2n1 + [H] | 471
amino: Nc1ccc2ccc(N)nc2c1 | Nc1c[c]c2ccc(N)nc2c1 + [H] | 471
isopropyl: CC(C)c1ccc2ccc(N)cc2n1 | CC(C)c1ccc2[c]cc(N)cc2n1 + [H] | 471
cyclopropyl: Nc1ccc2ccc(C3CC3)nc2c1 | Nc1c[c]c2ccc(C3CC3)nc2c1 + [H] | 471
ethyl: CCc1ccc2ccc(N)cc2n1 | CCc1ccc2[c]cc(N)cc2n1 + [H] | 471
tert-butyl: CC(C)(C)c1ccc2ccc(N)cc2n1 | CC(C)(C)c1ccc2[c]cc(N)cc2n1 + [H] | 471
methyl: Cc1ccc2ccc(N)cc2n1 | Cc1ccc2[c]cc(N)cc2n1 + [H] | 471
benzyl: Nc1ccc2ccc(Cc3ccccc3)nc2c1 | Nc1c[c]c2ccc(Cc3ccccc3)nc2c1 + [H] | 472
methoxy: COc1ccc2ccc(N)cc2n1 | COc1ccc2[c]cc(N)cc2n1 + [H] | 472
phenyl: Nc1ccc2ccc(-c3ccccc3)nc2c1 | Nc1c[c]c2ccc(-c3ccccc3)nc2c1 + [H] | 472
aminomethyl: NCc1ccc2ccc(N)cc2n1 | NCc1ccc2[c]cc(N)cc2n1 + [H] | 472
vinyl: C=Cc1ccc2ccc(N)cc2n1 | C=Cc1ccc2[c]cc(N)cc2n1 + [H] | 472
H: Nc1ccc2cccnc2c1 | Nc1c[c]c2cccnc2c1 + [H] | 472
methylthio: CSc1ccc2ccc(N)cc2n1 | CSc1ccc2[c]cc(N)cc2n1 + [H] | 472
hydroxy: Nc1ccc2ccc(O)nc2c1 | Nc1c[c]c2ccc(O)nc2c1 + [H] | 472
mercapto: Nc1ccc2ccc(S)nc2c1 | Nc1c[c]c2ccc(S)nc2c1 + [H] | 472
acetamido: CC(=O)Nc1ccc2ccc(N)cc2n1 | CC(=O)Nc1ccc2[c]cc(N)cc2n1 + [H] | 472
ethynyl: C#Cc1ccc2ccc(N)cc2n1 | C#Cc1ccc2[c]cc(N)cc2n1 + [H] | 472
methoxycarbonyl: COC(=O)c1ccc2ccc(N)cc2n1 | COC(=O)c1ccc2[c]cc(N)cc2n1 + [H] | 472
hydroxymethyl: Nc1ccc2ccc(CO)nc2c1 | Nc1c[c]c2ccc(CO)nc2c1 + [H] | 473
acetoxy: CC(=O)Oc1ccc2ccc(N)cc2n1 | CC(=O)Oc1ccc2[c]cc(N)cc2n1 + [H] | 473
fluoro: Nc1ccc2ccc(F)nc2c1 | Nc1c[c]c2ccc(F)nc2c1 + [H] | 473
chloro: Nc1ccc2ccc(Cl)nc2c1 | Nc1c[c]c2ccc(Cl)nc2c1 + [H] | 473
acetyl: CC(=O)c1ccc2ccc(N)cc2n1 | CC(=O)c1ccc2[c]cc(N)cc2n1 + [H] | 473
bromo: Nc1ccc2ccc(Br)nc2c1 | Nc1c[c]c2ccc(Br)nc2c1 + [H] | 473
formyl: Nc1ccc2ccc(C=O)nc2c1 | Nc1c[c]c2ccc(C=O)nc2c1 + [H] | 473
carbamoyl: NC(=O)c1ccc2ccc(N)cc2n1 | NC(=O)c1ccc2[c]cc(N)cc2n1 + [H] | 473
trifluoromethyl: Nc1ccc2ccc(C(F)(F)F)nc2c1 | Nc1c[c]c2ccc(C(F)(F)F)nc2c1 + [H] | 473
cyano: N#Cc1ccc2ccc(N)cc2n1 | N#Cc1ccc2[c]cc(N)cc2n1 + [H] | 474
methylsulfonyl: CS(=O)(=O)c1ccc2ccc(N)cc2n1 | CS(=O)(=O)c1ccc2[c]cc(N)cc2n1 + [H] | 474
nitro: Nc1ccc2ccc([N+](=O)[O-])nc2c1 | Nc1c[c]c2ccc([N+](=O)[O-])nc2c1 + [H] | 474
carboxy: Nc1ccc2ccc(C(=O)O)nc2c1 | Nc1c[c]c2ccc(C(=O)O)nc2c1 + [H] | 474